**Reaction thermochemistry, calculated (gas phase, 298.15 K, from a machine-learned potential, ±0.6 kcal/mol)**

reaction: type | ΔH (kcal/mol) | Gibbs energy of reaction (kcal/mol) | log10 K
- CN1CCCC(Cl)C1 + hydrogen chloride, Cl = CN1CCCCC1 + chlorine, ClCl: reverse of the chlorination of a saturated carbon | 32.0 | 31.5 | -23.1
- CN1CCC(Cl)CC1 + hydrogen chloride, Cl = CN1CCCCC1 + chlorine, ClCl: reverse of the chlorination of a saturated carbon | 32.1 | 31.6 | -23.2
- OC1CCN(O)CC1 + hydrogen chloride, Cl = ON1CCC(Cl)CC1 + water, O: reverse of the exchange of chlorine for hydroxyl | -5.7 | -6.1 | 4.5
- ON1CC=CCC1 + hydrogen chloride, Cl = ON1CCC(Cl)CC1: reverse of the loss of hydrogen chloride | -16.7 | -5.8 | 4.2
- C=CC(=S)CCN = C#CC(=S)CCN + hydrogen, [H][H]: reverse of the hydrogenation of the C#C bond to C=C | 43.9 | 34.7 | -25.4
- C#CC(=S)C(Cl)CN + hydrogen chloride, Cl = C#CC(=S)CCN + chlorine, ClCl: reverse of the chlorination of a saturated carbon | 28.5 | 27.8 | -20.4
- CS(=O)(=O)CNN = CS(=O)(=O)C=NN + hydrogen, [H][H]: reverse of the hydrogenation of the C=N bond | 18.8 | 10.5 | -7.7
- NN=CS(=O)(=O)CCl + hydrogen chloride, Cl = CS(=O)(=O)C=NN + chlorine, ClCl: reverse of the chlorination of a saturated carbon | 22.2 | 21.8 | -16.0
- O=[N+]([O-])c1cc(F)c(S)cn1 + water, O = Fc1ccncc1S + nitric acid, O[N+](=O)[O-]: reverse of the nitration of the aromatic ring with nitric acid | 27.5 | 26.0 | -19.0
- O=[N+]([O-])c1nccc(F)c1S + water, O = Fc1ccncc1S + nitric acid, O[N+](=O)[O-]: reverse of the nitration of the aromatic ring with nitric acid | 24.8 | 23.0 | -16.9
- CCCC(Cl)COC(C)=O = CCC=CCOC(C)=O + hydrogen chloride, Cl: reverse of the addition of hydrogen chloride to the C=C bond | 15.2 | 4.3 | -3.2
- CCC(O)CCOC(C)=O = CCC=CCOC(C)=O + water, O: reverse of the addition of water to the C=C bond | 11.6 | 0.0 | -0.0